Calculated tautomeric equilibria (gas phase, 298.15 K, machine-learned potential, ±0.02 eV)

tautomer A: tautomer B, ΔH (A to B) (eV), ΔG (A to B) (eV)
- CC#CC1COC(=O)C1B(O)O: CC#CC1COC(O)=C1B(O)O, 0.659, 0.657
- CC#CC1COC(=O)C1C#N: CC#CC1COC(O)=C1C#N, 0.658, 0.649
- CC#CC1COC(=O)C1F: CC#CC1COC(O)=C1F, 1.234, 1.217
- CC#CC1COC(=O)C1c1ccc(OC)cc1: CC#CC1COC(O)=C1c1ccc(OC)cc1, 0.881, 0.868